**Calculated bonds broken and formed (isolated molecules, 298.15 K, bond dissociation enthalpies in kJ/mol, from a machine-learned potential, ±2 kJ/mol)**

CC(C)(C)CC(=O)NCC#N + C (methane) -> CNCC#N + CC(C)(C)CC=O: ΔH 118.6 kJ/mol
  broken: N-C in CC(C)(C)CC(=O)NCC#N 403.4, C-H in C (methane) 438.0
  formed: N-C in CNCC#N 354.0, C-H in CC(C)(C)CC=O 368.8

CC(C)(C)CC(=O)NCCl + CCl (chloromethane) -> CN(CCl)C(=O)CC(C)(C)C + Cl (hydrogen chloride): ΔH -4.6 kJ/mol
  broken: N-H in CC(C)(C)CC(=O)NCCl 460.8, C-Cl in CCl (chloromethane) 349.7
  formed: N-C in CN(CCl)C(=O)CC(C)(C)C 384.0, H-Cl in Cl (hydrogen chloride) 431.1

CC(C)(C)CC(=O)NCN + [H][H] (hydrogen) -> CC(C)(C)CC(N)=O + CN (methylamine): ΔH -33.1 kJ/mol
  broken: N-C in CC(C)(C)CC(=O)NCN 386.7, H-H in [H][H] (hydrogen) 435.4
  formed: N-H in CC(C)(C)CC(N)=O 467.4, C-H in CN (methylamine) 387.8

CC(C)(C)CC(=O)NCO + [H][H] (hydrogen) -> CC(=O)NCO + CC(C)C (isobutane): ΔH -32.8 kJ/mol
  broken: C-C in CC(C)(C)CC(=O)NCO 348.3, H-H in [H][H] (hydrogen) 435.4
  formed: C-H in CC(=O)NCO 411.6, C-H in CC(C)C (isobutane) 404.9